## Calculated conformers (gas phase, atoms numbered as in the SMILES, hydrogens last, machine-learned potential, ±0.4 kJ/mol)

### COC(=O)[C@H]1C[C@@H](NC(=O)N[C@@H]2CCCCO2)[C@H](Cl)CN1

conformer	shape	relative energy (kJ/mol)
1	C1-O2-C3-O4 -1°; O2-C3-C5-C6 36°; C6-C7-N8-C9 -122°; C7-N8-C9-O10 152°; N8-C9-N11-C12 -168°; C3 on C5 equatorial; N8 on C7 equatorial; Cl19 on C18 equatorial; N11 on C12 equatorial	0.0
2	C1-O2-C3-O4 -1°; O2-C3-C5-C6 -166°; C6-C7-N8-C9 -115°; C7-N8-C9-O10 12°; N8-C9-N11-C12 -168°; C3 on C5 equatorial; N8 on C7 equatorial; Cl19 on C18 equatorial; N11 on C12 equatorial	4.8
3	C1-O2-C3-O4 0°; O2-C3-C5-C6 54°; C6-C7-N8-C9 -75°; C7-N8-C9-O10 8°; N8-C9-N11-C12 -1°; hydrogen bond N8-H···O17 2.14 Å	8.6
4	C1-O2-C3-O4 -1°; O2-C3-C5-C6 -169°; C6-C7-N8-C9 -83°; C7-N8-C9-O10 11°; N8-C9-N11-C12 -16°; hydrogen bond N8-H···O17 2.03 Å	8.7
5	C1-O2-C3-O4 -1°; O2-C3-C5-C6 47°; C6-C7-N8-C9 -89°; C7-N8-C9-O10 -16°; N8-C9-N11-C12 17°; hydrogen bond N8-H···N21 2.20 Å	23.4

### COC(=O)[C@H]1C[C@H](NCC2CCC2)S[C@@H](NC(C)=O)C1

conformer	shape	relative energy (kJ/mol)
1	C1-O2-C3-O4 -1°; O2-C3-C5-C6 162°; C6-C7-N8-C9 72°; C7-N8-C9-C10 169°; N8-C9-C10-C11 -68°; C3 on C5 equatorial; N8 on C7 axial; N16 on C15 equatorial	0.0
2	C1-O2-C3-O4 0°; O2-C3-C5-C6 -119°; C6-C7-N8-C9 69°; C7-N8-C9-C10 172°; N8-C9-C10-C11 171°; C3 on C5 equatorial; N8 on C7 axial; N16 on C15 equatorial	2.6
3	C1-O2-C3-O4 0°; O2-C3-C5-C6 -62°; C6-C7-N8-C9 171°; C7-N8-C9-C10 180°; N8-C9-C10-C11 66°; C3 on C5 equatorial; N8 on C7 axial; N16 on C15 equatorial	3.0
4	C1-O2-C3-O4 1°; O2-C3-C5-C6 69°; C6-C7-N8-C9 164°; C7-N8-C9-C10 -177°; N8-C9-C10-C11 172°; C3 on C5 equatorial; N8 on C7 axial; N16 on C15 equatorial	7.2
5	C1-O2-C3-O4 0°; O2-C3-C5-C6 -71°; C6-C7-N8-C9 164°; C7-N8-C9-C10 171°; N8-C9-C10-C11 -56°; C3 on C5 equatorial; N8 on C7 axial; N16 on C15 equatorial	8.1

### COC(=O)[C@H]1C[C@@H](NC(C)=O)S[C@@H](NCC2CCC2)C1

conformer	shape	relative energy (kJ/mol)
1	C1-O2-C3-O4 1°; O2-C3-C5-C6 80°; C6-C7-N8-C9 -117°; C7-N8-C9-C10 -177°; S12-C13-N14-C15 -63°; C3 on C5 equatorial; N8 on C7 equatorial; N14 on C13 equatorial	0.0
2	C1-O2-C3-O4 1°; O2-C3-C5-C6 81°; C6-C7-N8-C9 -99°; C7-N8-C9-C10 179°; S12-C13-N14-C15 -60°; C3 on C5 equatorial; N8 on C7 equatorial; N14 on C13 equatorial	2.1
3	C1-O2-C3-O4 -1°; O2-C3-C5-C6 159°; C6-C7-N8-C9 -130°; C7-N8-C9-C10 -178°; S12-C13-N14-C15 58°; C3 on C5 equatorial; N8 on C7 equatorial; N14 on C13 equatorial	6.8
4	C1-O2-C3-O4 -1°; O2-C3-C5-C6 160°; C6-C7-N8-C9 -120°; C7-N8-C9-C10 -178°; S12-C13-N14-C15 -163°; C3 on C5 equatorial; N8 on C7 equatorial; N14 on C13 equatorial	9.9
5	C1-O2-C3-O4 1°; O2-C3-C5-C6 57°; C6-C7-N8-C9 -94°; C7-N8-C9-C10 -179°; S12-C13-N14-C15 -74°; hydrogen bond N14-H···O4 2.27 Å	11.9

### COC(=O)[C@H]1C[C@@H](NCC2CCC2)S[C@H](NC(C)=O)C1

conformer	shape	relative energy (kJ/mol)
1	C1-O2-C3-O4 0°; O2-C3-C5-C6 -72°; C6-C7-N8-C9 -175°; C7-N8-C9-C10 65°; N8-C9-C10-C11 173°; C3 on C5 equatorial; N8 on C7 equatorial; N16 on C15 axial	0.0
2	C1-O2-C3-O4 -1°; O2-C3-C5-C6 54°; C6-C7-N8-C9 -75°; C7-N8-C9-C10 -167°; N8-C9-C10-C11 58°; C3 on C5 axial; N8 on C7 axial; N16 on C15 equatorial	4.5
3	C1-O2-C3-O4 -1°; O2-C3-C5-C6 166°; C6-C7-N8-C9 44°; C7-N8-C9-C10 169°; N8-C9-C10-C11 -172°; C3 on C5 equatorial; N8 on C7 equatorial; N16 on C15 axial	10.3
4	C1-O2-C3-O4 -1°; O2-C3-C5-C6 171°; C6-C7-N8-C9 -68°; C7-N8-C9-C10 -169°; N8-C9-C10-C11 -171°; C3 on C5 equatorial; N8 on C7 equatorial; N16 on C15 axial	11.2
5	C1-O2-C3-O4 3°; O2-C3-C5-C6 -60°; C6-C7-N8-C9 -178°; C7-N8-C9-C10 -179°; N8-C9-C10-C11 68°	13.9